**Deprotonation enthalpies of CC(C)C1CC(=O)N([N+](=O)[O-])C1, computed (gas phase, 298.15 K, ±2 kJ/mol)**

ion formed: atom | deprotonation enthalpy (kJ/mol)
- CC(C)C1[CH-]C(=O)N([N+](=O)[O-])C1: C | 1470